**Isomers (computed, gas phase, 298.15 K)**

**C3H9NOSi (±1.2 kJ/mol)**

isomer                  relative enthalpy (kJ/mol)
CNC(=O)C[SiH3]          0
CC(=O)[SiH2]CN          73
NCC[SiH2]C=O            90
N=C([SiH3])CCO          105
N/C=C\[C@@H](O)[SiH3]   119
CO/C=N/C[SiH3]          122
OC[N@@]1C[C@@H]1[SiH3]  186
C[C@@H](C[SiH3])N=O     251

**C10H12OS (±0.9 kJ/mol)**

isomer                relative enthalpy (kJ/mol)
CC(=O)C/C=C/Cc1cccs1  0
CC(=O)C/C=C\Cc1cccs1  4

**C6H5BrN2 (±1.7 kJ/mol)**

isomer              relative enthalpy (kJ/mol)
C=Cc1nccc(Br)n1     0
C=Cc1ccnc(Br)n1     6
C=Cc1ncc(Br)cn1     11
C=Cc1cnc(Br)nc1     20
C=Cc1cnc(Br)cn1     25
C=Cc1ccc(Br)nn1     104
C#CCc1cc(Br)[nH]n1  171

**C13H11N (±1 kJ/mol)**

isomer                            relative enthalpy (kJ/mol)
N#C[C@H]1C=C[C@@H](c2ccccc2)C=C1  0
N#C[C@H]1C=C[C@H](c2ccccc2)C=C1   1

**C13H13NO2 (±3 kJ/mol)**

isomer                                    relative enthalpy (kJ/mol)
OCCc1ncccc1Oc1ccccc1                      0
C=C/C=C(\CC(C)=O)C(=O)c1ccncc1            64
CC(=O)Cc1cc(Cc2ccccc2)no1                 72
CC#C[C@@H]1NC(=O)[C@H]1c1ccc(OC)cc1       175
C=CCC1=C[C@@H](c2ccc([N+](=O)[O-])cc2)C1  393

**C3H9BN2O3 (±1.7 kJ/mol)**

isomer                 relative enthalpy (kJ/mol)
NCNC(=O)CB(O)O         0
CNC(=O)[C@@H](N)B(O)O  10
NCC(=O)NCB(O)O         22
NC/C(CB(O)O)=N/O       203
NCC/C(=N\O)B(O)O       216
NC[C@@H](CB(O)O)N=O    291

**C15H19FN4O (±1.3 kJ/mol)**

isomer                                   relative enthalpy (kJ/mol)
CC(C)(C)c1ccnn1[C@@H](/C=N\O)Nc1ccccc1F  0
CC(C)(C)c1ccnn1[C@@H](/C=N/O)Nc1ccccc1F  1

**C8H17NO (±1.9 kJ/mol)**

isomer                   relative enthalpy (kJ/mol)
CC(C)CCCCC(N)=O          0
CCCCCCCC(N)=O            9
NC[C@@H]1CCCC[C@H]1CO    65
NC[C@@H]1CC[C@H](CCO)C1  94
CC[C@@H]1CCOC[C@H]1CN    111
CN[C@@H](C)OC1CCCC1      120
CC(=O)CCCCN(C)C          120
CC(C)CC(=O)CN(C)C        122
COC(C)(C)[C@@H]1CCNC1    143
CO[C@@H]1CCN(C(C)C)C1    155
COC/C=N/CC(C)(C)C        171
CCO[C@@H]1CC[C@H]1N(C)C  224